Reaction enthalpies from bond strengths (calculated, isolated molecules, 298.15 K, bond dissociation enthalpies in kJ/mol, ±2 kJ/mol)

C=CCOC(=O)C(O)CO + OO → C=CO + O=C(OCO)C(O)CO
Broken: C-C in C=CCOC(=O)C(O)CO 419.5, O-O in OO 209.5
Formed: C-O in C=CO 458.8, C-O in O=C(OCO)C(O)CO 419.0
ΔH = 629.0 - 877.8 = -248.8 kJ/mol